Calculated effects of one substituent (isolated molecules, 298.15 K, machine-learned potential, ±2 kJ/mol):

Bond dissociation enthalpy

| substituent | molecule | product | bond dissociation enthalpy (kJ/mol) |
| --- | --- | --- | --- |
| trifluoromethyl | OCC(S)CC(F)(F)F | [CH2]O + FC(F)(F)C[CH]S | 338 |
| H | CC(S)CO | C[CH]S + [CH2]O | 345 |
| isopropyl | CC(C)CC(S)CO | CC(C)C[CH]S + [CH2]O | 341 |
| mercapto | OCC(S)CS | [CH2]O + S[CH]CS | 338 |
| 4-methoxyphenyl | COc1ccc(CC(S)CO)cc1 | COc1ccc(C[CH]S)cc1 + [CH2]O | 343 |
| hydroxy | OCC(S)CO | [CH2]O + OC[CH]S | 346 |

| substituent | molecule | product | bond dissociation enthalpy (kJ/mol) |
| --- | --- | --- | --- |
| methoxy | COc1cccc(F)n1 | COc1cc[c]c(F)n1 + [H] | 488 |
| methoxycarbonyl | COC(=O)c1cccc(F)n1 | COC(=O)c1cc[c]c(F)n1 + [H] | 482 |
| cyclopropyl | Fc1cccc(C2CC2)n1 | Fc1[c]ccc(C2CC2)n1 + [H] | 483 |
| ethyl | CCc1cccc(F)n1 | CCc1cc[c]c(F)n1 + [H] | 482 |
| chloro | Fc1cccc(Cl)n1 | Fc1[c]ccc(Cl)n1 + [H] | 486 |
| carboxy | O=C(O)c1cccc(F)n1 | O=C(O)c1cc[c]c(F)n1 + [H] | 486 |
| nitro | O=[N+]([O-])c1cccc(F)n1 | O=[N+]([O-])c1cc[c]c(F)n1 + [H] | 486 |
| formyl | O=Cc1cccc(F)n1 | O=Cc1cc[c]c(F)n1 + [H] | 483 |
| benzyl | Fc1cccc(Cc2ccccc2)n1 | Fc1[c]ccc(Cc2ccccc2)n1 + [H] | 483 |
| mercapto | Fc1cccc(S)n1 | Fc1[c]ccc(S)n1 + [H] | 486 |
| fluoro | Fc1cccc(F)n1 | Fc1[c]ccc(F)n1 + [H] | 488 |
| phenyl | Fc1cccc(-c2ccccc2)n1 | Fc1[c]ccc(-c2ccccc2)n1 + [H] | 483 |

Deprotonation enthalpy

| substituent | molecule | product | deprotonation enthalpy (kJ/mol) |
| --- | --- | --- | --- |
| acetyl | CC(=O)CC(C)(C)C | CC(=O)[CH-]C(C)(C)C | 1523 |
| formyl | CC(C)(C)CC=O | CC(C)(C)[CH-]C=O | 1514 |
| cyano | CC(C)(C)CC#N | CC(C)(C)[CH-]C#N | 1566 |
| nitro | CC(C)(C)C[N+](=O)[O-] | CC(C)(C)[CH-][N+](=O)[O-] | 1489 |
| methoxycarbonyl | COC(=O)CC(C)(C)C | COC(=O)[CH-]C(C)(C)C | 1548 |
| methylsulfonyl | CC(C)(C)CS(C)(=O)=O | CC(C)(C)[CH-]S(C)(=O)=O | 1535 |
| carbamoyl | CC(C)(C)CC(N)=O | CC(C)(C)[CH-]C(N)=O | 1559 |
| carboxy | CC(C)(C)CC(=O)O | CC(C)(C)[CH-]C(=O)O | 1536 |